# Calculated reaction enthalpies from bond strengths (isolated molecules, 298.15 K, bond dissociation enthalpies in kJ/mol, ±2 kJ/mol)

CC(=O)CC(=O)N(C)CC(F)(F)F + [H][H] (hydrogen) → CN(C=O)CC(F)(F)F + CC(C)=O (acetone): ΔH -27 kJ/mol
  broken: C-C in CC(=O)CC(=O)N(C)CC(F)(F)F 339, H-H in [H][H] (hydrogen) 435
  formed: C-H in CN(C=O)CC(F)(F)F 398, C-H in CC(C)=O (acetone) 403